Calculated positions (Å) and forces (eV/Å, ±0.009), a distorted molecule. Atoms in the order of the SMILES, hydrogens last

# CC(=O)Oc1ccnc(C=O)n1

Energy above the relaxed shape: 3.237 eV

atom x y z Fx Fy Fz
C1 1.138 3.018 1.402 0.265 3.218 -3.544
C2 0.131 2.154 0.786 -2.340 -1.984 -0.133
O3 -1.048 2.331 0.564 2.345 0.194 0.283
O4 0.699 0.827 0.529 3.482 7.227 2.743
C5 -0.004 -0.085 0.116 -1.166 -6.210 -4.143
C6 -1.259 -0.448 0.634 6.026 -4.394 -7.067
C7 -1.753 -1.556 0.068 -3.831 -4.077 -0.651
N8 -1.130 -2.383 -0.869 -3.158 2.250 3.239
C9 0.015 -1.874 -1.207 0.592 -2.157 -1.460
C10 0.587 -2.770 -2.157 6.411 -1.651 -6.861
O11 1.755 -2.531 -2.780 -5.480 -1.112 3.285
N12 0.692 -0.827 -0.891 -1.727 3.215 3.497
H13 1.530 2.692 2.281 0.726 -1.136 2.533
H14 0.752 4.061 1.454 -0.125 -0.937 0.439
H15 2.010 3.177 0.716 -0.656 -0.686 0.358
H16 -1.663 0.097 1.240 -4.724 5.579 6.684
H17 -2.836 -1.929 0.393 2.494 0.797 -0.722
H18 0.000 -3.691 -2.611 0.868 1.864 1.518